# Tautomers (calculated, gas phase, 298.15 K, from a machine-learned potential, ±3 kJ/mol)

{"tautomer_a": "Cc1ccc(NC(S)=NS(C)=O)cc1", "tautomer_b": "Cc1ccc(NC(=S)NS(C)=O)cc1", "delta_h_a_to_b_kj_per_mol": -15.5, "delta_g_a_to_b_kj_per_mol": -16.6}
{"tautomer_a": "Cc1ccc(N=C(S)NS(C)=O)cc1", "tautomer_b": "Cc1ccc(NC(=S)NS(C)=O)cc1", "delta_h_a_to_b_kj_per_mol": -34.5, "delta_g_a_to_b_kj_per_mol": -32.2}
{"tautomer_a": "FC(F)(F)c1ccc(N=C(S)NC2CC2)cc1", "tautomer_b": "FC(F)(F)c1ccc(NC(=S)NC2CC2)cc1", "delta_h_a_to_b_kj_per_mol": -28.4, "delta_g_a_to_b_kj_per_mol": -25.5}
{"tautomer_a": "FC(F)(F)c1ccc(NC(S)=NC2CC2)cc1", "tautomer_b": "FC(F)(F)c1ccc(NC(=S)NC2CC2)cc1", "delta_h_a_to_b_kj_per_mol": -38.8, "delta_g_a_to_b_kj_per_mol": -36.8}
{"tautomer_a": "FC(F)(F)c1ccc(NC(S)=NC2CCC2)cc1", "tautomer_b": "FC(F)(F)c1ccc(NC(=S)NC2CCC2)cc1", "delta_h_a_to_b_kj_per_mol": -43.9, "delta_g_a_to_b_kj_per_mol": -42.7}
{"tautomer_a": "FC(F)(F)c1ccc(N=C(S)NC2CCC2)cc1", "tautomer_b": "FC(F)(F)c1ccc(NC(=S)NC2CCC2)cc1", "delta_h_a_to_b_kj_per_mol": -28.9, "delta_g_a_to_b_kj_per_mol": -27.2}